Calculated positions (Å) and forces (eV/Å, ±0.009), one bond to hydrogen stretched or pressed. Atoms in the order of the SMILES, hydrogens last

molecule	bond	relaxed length (Å)	length (Å)	force on H, away from its neighbour (eV/Å)	energy above the relaxed shape (eV)
FC(F)(F)c1ccc(/C=C\c2cccs2)cc1	C12–H22	1.09	1.19	-2.81	0.17

# FC(F)(F)c1ccc(/C=C\c2cccs2)cc1

atom	x (Å)	y (Å)	z (Å)	Fx (eV/Å)	Fy (eV/Å)	Fz (eV/Å)
F1	-2.88	4.23	0.25	0.00	0.00	-0.01
C2	-1.59	3.86	0.19	-0.01	0.00	0.01
F3	-0.99	4.34	1.28	0.01	0.00	0.01
F4	-1.06	4.48	-0.87	0.00	0.01	-0.01
C5	-1.46	2.37	0.08	0.02	-0.02	0.03
C6	-1.68	1.75	-1.15	-0.01	-0.01	-0.02
C7	-1.59	0.37	-1.25	0.01	0.00	0.02
C8	-1.28	-0.41	-0.14	-0.02	0.00	-0.01
C9	-1.19	-1.88	-0.25	0.01	0.01	-0.01
C10	-0.07	-2.61	-0.18	0.00	0.04	0.01
C11	1.31	-2.16	-0.05	-0.03	-0.12	0.01
C12	2.39	-3.01	0.08	-0.29	-2.57	0.08
C13	3.63	-2.34	0.14	0.02	-0.05	0.01
C14	3.49	-0.99	0.05	-0.03	-0.06	-0.01
S15	1.85	-0.52	-0.10	0.00	-0.01	0.00
C16	-1.08	0.22	1.09	0.01	0.00	0.00
C17	-1.16	1.60	1.20	-0.02	0.02	-0.01
H18	-1.90	2.35	-2.02	0.00	0.01	0.00
H19	-1.75	-0.11	-2.21	0.00	0.00	-0.01
H20	-2.12	-2.41	-0.41	0.00	0.00	0.00
H21	-0.16	-3.68	-0.26	0.01	-0.02	0.00
H22	2.26	-4.19	0.12	0.30	2.79	-0.09
H23	4.59	-2.84	0.24	0.01	-0.01	0.00
H24	4.26	-0.23	0.07	0.01	0.01	0.00
H25	-0.84	-0.38	1.96	0.00	0.00	0.01
H26	-1.00	2.08	2.16	0.00	0.00	-0.01